**Proton affinities (calculated, gas phase, 298.15 K, from a machine-learned potential, ±0.02 eV)**

**CCCC=NCC(F)(F)F**

ion formed	atom	proton affinity (eV)
CCCC=[NH+]CC(F)(F)F	N	9.401

**CCCC=NCC1CC1**

ion formed	atom	proton affinity (eV)
CCCC=[NH+]CC1CC1	N	9.971

**CCCC=NCC=O**

ion formed	atom	proton affinity (eV)
CCCC=[NH+]CC=O	N	9.693

**CCCC=NCCC**

ion formed	atom	proton affinity (eV)
CCCC=[NH+]CCC	N	9.952

**CCCC=NCCc1ccccc1**

ion formed	atom	proton affinity (eV)
CCCC=[NH+]CCc1ccccc1	N	10.023

**CCCC=NCOC(C)=O**

ion formed	atom	proton affinity (eV)
CCCC=[NH+]COC(C)=O	N	9.749
CCCC=NC[OH+]C(C)=O	O	8.015